**Deprotonation enthalpies (calculated, gas phase, 298.15 K, machine-learned potential, ±0.02 eV)**

CS(=O)(=O)C1CCCS1

ion formed: atom | deprotonation enthalpy (eV)
- CS(=O)(=O)[C-]1CCCS1: C | 15.719
- [CH2-]S(=O)(=O)C1CCCS1: C | 15.773

CS(=O)(=O)C1CCCc2ncnc(C(=O)NC3CC3)c21

- CS(=O)(=O)C1CCCc2ncnc(C(=O)[N-]C3CC3)c21: N | 14.921
- CS(=O)(=O)[C-]1CCCc2ncnc(C(=O)NC3CC3)c21: C | 15.150
- [CH2-]S(=O)(=O)C1CCCc2ncnc(C(=O)NC3CC3)c21: C | 15.567

CS(=O)(=O)C1CCCc2scc(C(F)F)c21

- CS(=O)(=O)[C-]1CCCc2scc(C(F)F)c21: C | 15.353
- [CH2-]S(=O)(=O)C1CCCc2scc(C(F)F)c21: C | 15.483

CS(=O)(=O)C1CCNC1CCO

- [CH2-]S(=O)(=O)C1CCNC1CCO: C | 15.528
- CS(=O)(=O)[C-]1CCNC1CCO: C | 15.657
- CS(=O)(=O)C1CCNC1CC[O-]: O | 15.724
- CS(=O)(=O)C1CC[N-]C1CCO: N | 15.850

CS(=O)(=O)C1CCNCC(CCC2CCc3sncc3N2)C1

- CS(=O)(=O)C1CCNCC(CCC2CCc3sncc3[N-]2)C1: N | 15.346
- [CH2-]S(=O)(=O)C1CCNCC(CCC2CCc3sncc3N2)C1: C | 15.426
- CS(=O)(=O)[C-]1CCNCC(CCC2CCc3sncc3N2)C1: C | 15.474

CS(=O)(=O)C1CCNN1

- [CH2-]S(=O)(=O)C1CCNN1: C | 15.700
- CS(=O)(=O)[C-]1CCNN1: C | 15.967
- CS(=O)(=O)C1CC[N-]N1: N | 16.293

CS(=O)(=O)C1CCNO1

- [CH2-]S(=O)(=O)C1CCNO1: C | 15.668
- CS(=O)(=O)[C-]1CCNO1: C | 15.876
- CS(=O)(=O)C1CC[N-]O1: N | 16.003

CS(=O)(=O)C1CCOCC1SCc1cncc2nc(S)ccc12

- CS(=O)(=O)C1CCOCC1SCc1cncc2nc([S-])ccc12: S | 13.971
- CS(=O)(=O)[C-]1CCOCC1SCc1cncc2nc(S)ccc12: C | 15.233
- [CH2-]S(=O)(=O)C1CCOCC1SCc1cncc2nc(S)ccc12: C | 15.537

CS(=O)(=O)C1CCSCC1SCC#N

- CS(=O)(=O)C1CCSCC1S[CH-]C#N: C | 14.707
- CS(=O)(=O)[C-]1CCSCC1SCC#N: C | 15.020
- [CH2-]S(=O)(=O)C1CCSCC1SCC#N: C | 15.364

CS(=O)(=O)C1CCSO1

- [CH2-]S(=O)(=O)C1CCSO1: C | 15.672